## Reaction thermochemistry, calculated (gas phase, 298.15 K, ±1 kcal/mol)

| reaction | ΔH (kcal/mol) |
| --- | --- |
| N#CCOC(=O)c1cccc(-c2ccccc2)c1 + methane (C) → Cc1cccc(-c2ccccc2)c1 + N#CCOC=O | 11.0 |
| N#CCOC(=O)c1cccc(-c2ccccc2)c1 + nitric acid (O[N+](=O)[O-]) → N#CCOC(=O)c1cccc(-c2ccc([N+](=O)[O-])cc2)c1 + water (O) | -30.1 |
| N#CCOC(=O)c1cccc(-c2ccccc2)c1 + nitric acid (O[N+](=O)[O-]) → N#CCOC(=O)c1cc(-c2ccccc2)ccc1[N+](=O)[O-] + water (O) | -23.5 |
| N#CCOC(=O)c1cccc(-c2ccccc2)c1 + water (O) → N#CCO + O=C(O)c1cccc(-c2ccccc2)c1 | 2.6 |
| N#CCOC(=O)c1cccc(-c2ccccc2)c1 + chlorine (ClCl) → N#CCOC(=O)c1cccc(-c2ccccc2)c1Cl + hydrogen chloride (Cl) | -21.6 |
| N#CCOC(=O)c1cccc(-c2ccccc2)c1 + water (O) → NC(=O)COC(=O)c1cccc(-c2ccccc2)c1 | -21.7 |
| N#CCOC(=O)c1cccc(-c2ccccc2)c1 + methane (C) → acetonitrile (CC#N) + COC(=O)c1cccc(-c2ccccc2)c1 | -2.6 |
| N#CCOC(=O)c1cccc(-c2ccccc2)c1 + chlorine (ClCl) → N#CCOC(=O)c1cc(Cl)cc(-c2ccccc2)c1 + hydrogen chloride (Cl) | -28.6 |
| CC(C)C1CC(=O)N(C(C)(C)C)C1 + methane (C) → CC1CC(=O)N(C(C)(C)C)C1 + propane (CCC) | 4.7 |
| CC(C)C1CC(=O)N(C(C)(C)C)C1 + chlorine (ClCl) → CC(C)C1CC(=O)N(C(C)(C)C)C1Cl + hydrogen chloride (Cl) | -34.3 |
| CC(C)C1CC(=O)N(C(C)(C)C)C1 + methane (C) → ethane (CC) + CC(C)C1CC(=O)N(C(C)C)C1 | 3.2 |
| CC(C)C1CC(=O)N(C(C)(C)C)C1 + chlorine (ClCl) → CC(C)C1(Cl)CC(=O)N(C(C)(C)C)C1 + hydrogen chloride (Cl) | -31.7 |